# Conformers (computed, gas phase, atoms numbered as in the SMILES, hydrogens last, machine-learned potential, ±0.1 kcal/mol)

## C1CC[C@H]2CCC[C@@H]3OCCCC[C@]23CC1

{"conformer": "1", "shape": "differs in other angles", "relative_energy_kcal_per_mol": 0.00}
{"conformer": "2", "shape": "differs in other angles", "relative_energy_kcal_per_mol": 2.55}
{"conformer": "3", "shape": "C3 on C4 equatorial; O9 on C8 axial; C13 on C14 equatorial; C15 on C14 axial", "relative_energy_kcal_per_mol": 3.19}
{"conformer": "4", "shape": "differs in other angles", "relative_energy_kcal_per_mol": 5.57}
{"conformer": "5", "shape": "differs in other angles", "relative_energy_kcal_per_mol": 5.89}

## C1CC[C@H]2CCC[C@@H]3OCCCC[C@@]23CC1

{"conformer": "1", "shape": "differs in other angles", "relative_energy_kcal_per_mol": 0.00}
{"conformer": "2", "shape": "differs in other angles", "relative_energy_kcal_per_mol": 2.58}
{"conformer": "3", "shape": "differs in other angles", "relative_energy_kcal_per_mol": 5.13}

## C1CC[C@H]2CCCC[C@]23SCC[C@H]3CC1

{"conformer": "1", "shape": "C3 on C4 axial; S10 on C9 axial; C13 on C9 equatorial", "relative_energy_kcal_per_mol": 0.00}
{"conformer": "2", "shape": "differs in other angles", "relative_energy_kcal_per_mol": 4.30}
{"conformer": "3", "shape": "differs in other angles", "relative_energy_kcal_per_mol": 5.77}
{"conformer": "4", "shape": "differs in other angles", "relative_energy_kcal_per_mol": 7.21}